Enthalpies of isomers, computed (isolated molecules, 298.15 K):

**C5H8O3S (±0.19 kcal/mol)**

| isomer | relative enthalpy (kcal/mol) |
| --- | --- |
| CS[C@@H]1C[C@H](O)C(=O)O1 | 0.6 |
| CS[C@@H]1C[C@@H](O)C(=O)O1 | 0.0 |

**C9H15O2P (±0.2 kcal/mol)**

| isomer | relative enthalpy (kcal/mol) |
| --- | --- |
| CP(C)[C@@H]1C[C@@H]1/C=C\CC(=O)O | 1.7 |
| CP(C)[C@@H]1C[C@@H]1/C=C/CC(=O)O | 0.8 |
| CP(C)[C@@H]1C[C@H]1/C=C\CC(=O)O | 0.8 |
| CP(C)[C@@H]1C[C@H]1/C=C/CC(=O)O | 0.0 |

**C8H11NO2 (±0.2 kcal/mol)**

| isomer | relative enthalpy (kcal/mol) |
| --- | --- |
| NC/C=C(/O)Cc1ccco1 | 5.8 |
| NC/C=C(\O)Cc1ccco1 | 0.0 |

**C8H14O3 (±0.2 kcal/mol)**

| isomer | relative enthalpy (kcal/mol) |
| --- | --- |
| CC(=O)[C@@H](C)O[C@@H]1CCCO1 | 1.2 |
| CC(=O)[C@@H](C)O[C@H]1CCCO1 | 0.0 |

**C12H21NS2 (±0.2 kcal/mol)**

| isomer | relative enthalpy (kcal/mol) |
| --- | --- |
| C1C[C@@]23CSCC[C@@H]2CSCC[C@H]3CN1 | 3.5 |
| C1C[C@@]23CSCC[C@@H]2CSCC[C@@H]3CN1 | 1.4 |
| C1C[C@@]23CSCC[C@H]2CSCC[C@H]3CN1 | 1.1 |
| C1C[C@@]23CSCC[C@H]2CSCC[C@@H]3CN1 | 0.0 |

**C12H8N2 (±0.6 kcal/mol)**

| isomer | relative enthalpy (kcal/mol) |
| --- | --- |
| N#CCC1=C[C@@H]1c1ccc(C#N)cc1 | 77.3 |
| c1ccc2cc3cnncc3cc2c1 | 28.4 |
| N#Cc1ccc(-c2ccncc2)cc1 | 17.6 |
| c1ccc2c(c1)ccc1cncnc12 | 0.0 |

**C9H17NO (±0.2 kcal/mol)**

| isomer | relative enthalpy (kcal/mol) |
| --- | --- |
| C1CN[C@@H]2CCOCC[C@@H]2C1 | 0.7 |
| C1CN[C@@H]2CCOCC[C@H]2C1 | 0.0 |

**C10H11ClN2O (±0.6 kcal/mol)**

| isomer | relative enthalpy (kcal/mol) |
| --- | --- |
| CC(=O)N[C@@H]1N[C@@H]1c1ccc(Cl)cc1 | 16.5 |
| N#C[C@@](O)(CCN)c1ccc(Cl)cc1 | 12.4 |
| C=C(C)NC(=O)Nc1ccc(Cl)cc1 | 0.0 |